Isomers (computed, isolated molecules, 298.15 K):

**C12H17FOSi (±0.011 eV)**

| isomer | ΔH relative to the lowest isomer listed (eV) |
| --- | --- |
| C[Si](C)(C)C/C(O)=C\c1ccc(F)cc1 | 0.067 |
| C[Si](C)(C)C/C(O)=C/c1ccc(F)cc1 | 0.000 |

**C12H10F2N2 (±0.03 eV)**

| isomer | ΔH relative to the lowest isomer listed (eV) |
| --- | --- |
| Nc1ccc(-c2cccnc2C(F)F)cc1 | 0.069 |
| Nc1ccc(-c2ncccc2C(F)F)cc1 | 0.000 |

**C6H11BO5 (±0.02 eV)**

| isomer | ΔH relative to the lowest isomer listed (eV) |
| --- | --- |
| O=C(/C=C\[C@H](O)B(O)O)CCO | 1.697 |
| CC(=O)O[C@H](C[C@@H]1CO1)B(O)O | 1.668 |
| CC(=O)O[C@H](CB(O)O)[C@@H]1CO1 | 1.492 |
| O=C(/C=C(\O)B(O)O)CCCO | 1.042 |
| O=C(CCCO)C(=O)CB(O)O | 0.985 |
| COC(=O)C[C@H](CC=O)B(O)O | 0.836 |
| O=C(/C=C(\O)CCO)CB(O)O | 0.726 |
| CC(=O)OC[C@H](CC=O)B(O)O | 0.695 |
| C[C@H](CC=O)OC(=O)CB(O)O | 0.426 |
| O=CC[C@H](CCC(=O)O)B(O)O | 0.400 |
| O=CC[C@H](CB(O)O)CC(=O)O | 0.367 |
| CC(=O)CC[C@H](B(O)O)C(=O)O | 0.000 |

**C12H15F2N (±0.03 eV)**

| isomer | ΔH relative to the lowest isomer listed (eV) |
| --- | --- |
| FC(F)[C@H]1CNCCc2ccccc2C1 | 0.409 |
| FC(F)[C@@H]1CC[C@@H](c2ccncc2)CC1 | 0.000 |

**C11H14O2S (±0.01 eV)**

| isomer | ΔH relative to the lowest isomer listed (eV) |
| --- | --- |
| CS(=O)(=O)/C=C\CCc1ccccc1 | 0.059 |
| CS(=O)(=O)/C=C/CCc1ccccc1 | 0.000 |

**C3H7BN2O3S (±0.02 eV)**

| isomer | ΔH relative to the lowest isomer listed (eV) |
| --- | --- |
| OB(O)NC(=S)N[C@H]1CO1 | 1.854 |
| CC(=O)NC(=S)NB(O)O | 0.000 |

**C11H9N9O (±0.013 eV)**

| isomer | ΔH relative to the lowest isomer listed (eV) |
| --- | --- |
| O=C(Cc1n[nH]c(/N=N\c2cc[nH]n2)n1)c1ccnnc1 | 0.315 |
| O=C(Cc1n[nH]c(/N=N/c2cc[nH]n2)n1)c1ccnnc1 | 0.000 |

**C8H15BBrNO5S2 (±0.012 eV)**

| isomer | ΔH relative to the lowest isomer listed (eV) |
| --- | --- |
| CS(=O)(=O)[C@H]1S[C@@H](Br)CCNC[C@@]1(C=O)B(O)O | 0.103 |
| CS(=O)(=O)[C@H]1S[C@H](Br)CCNC[C@@]1(C=O)B(O)O | 0.027 |
| CS(=O)(=O)[C@H]1S[C@H](Br)CCNC[C@]1(C=O)B(O)O | 0.000 |